# Conformers of NN[C@@H]1CCC[C@H]1Cc1ccccn1 (computed, gas phase, atoms numbered as in the SMILES, hydrogens last, ±0.4 kJ/mol)

conformer,shape,energy above the lowest (kJ/mol)
1,H15-N1-N2-C3 83°; N1-N2-C3-C4 -72°; C6-C7-C8-C9 175°; C7-C8-C9-C10 -152°,0.00
2,H15-N1-N2-C3 -34°; N1-N2-C3-C4 -67°; C6-C7-C8-C9 71°; C7-C8-C9-C10 -94°,1.18
3,H15-N1-N2-C3 85°; N1-N2-C3-C4 57°; C6-C7-C8-C9 -71°; C7-C8-C9-C10 111°,5.22
4,H15-N1-N2-C3 82°; N1-N2-C3-C4 -64°; C6-C7-C8-C9 62°; C7-C8-C9-C10 87°,6.24
5,H15-N1-N2-C3 155°; N1-N2-C3-C4 -72°; C6-C7-C8-C9 -63°; C7-C8-C9-C10 106°,9.56